Bond strengths, calculated (isolated molecules, 298.15 K, from a machine-learned potential, ±0.4 kcal/mol)

**CCCC#CCN**

bond,radicals formed,bond dissociation enthalpy (kcal/mol)
C-C,[CH3] (methyl radical) + [CH2]CC#CCN,90.6
C-C,[CH2]C (ethyl radical) + [CH2]C#CCN,77.7
C-C,[CH2]CC + [C]#CCN,124.1
C-C,[C]#CCCC + [CH2]N,116.1
C-N,[CH2]C#CCCC + [NH2] (amino radical),73.4
C-H,[CH2]CCC#CCN + [H] (hydrogen atom),101.6
C-H,C[CH]CC#CCN + [H] (hydrogen atom),99.8
C-H,CC[CH]C#CCN + [H] (hydrogen atom),89.0
C-H,CCCC#C[CH]N + [H] (hydrogen atom),82.0
N-H,CCCC#CC[NH] + [H] (hydrogen atom),101.0

**C#CC(O)CCOC**

bond,radicals formed,bond dissociation enthalpy (kcal/mol)
C-C,[C]#C + COCC[CH]O,118.1
C-O,C#C[CH]CCOC + [OH] (hydroxyl radical),84.4
C-C,C#C[CH]O + [CH2]COC,77.8
C-C,C#CC([CH2])O + [CH2]OC,90.3
C-O,C#CC(O)C[CH2] + C[O] (methoxy radical),87.7
C-O,C#CC(O)CC[O] + [CH3] (methyl radical),85.0
C-H,[C]#CC(O)CCOC + [H] (hydrogen atom),132.3
C-H,C#C[C](O)CCOC + [H] (hydrogen atom),83.2
O-H,C#CC([O])CCOC + [H] (hydrogen atom),108.0
C-H,C#CC(O)[CH]COC + [H] (hydrogen atom),101.7
C-H,C#CC(O)C[CH]OC + [H] (hydrogen atom),96.3
C-H,C#CC(O)CCO[CH2] + [H] (hydrogen atom),97.9